**Computed reaction enthalpies from bond strengths (gas phase, 298.15 K, bond dissociation enthalpies in kJ/mol, from a machine-learned potential, ±2 kJ/mol)**

CCCC(C)C=O + OO → CO + CC(C=O)CCO: ΔH -198.0 kJ/mol
  broken: C-C in CCCC(C)C=O 375.0, O-O in OO 209.5
  formed: C-O in CO 384.1, C-O in CC(C=O)CCO 398.4

CCCC(C)CC + Cl → CCCC(C)C(C)Cl + [H][H]: ΔH 51.2 kJ/mol
  broken: C-H in CCCC(C)CC 410.6, Cl-H in Cl 431.1
  formed: C-Cl in CCCC(C)C(C)Cl 355.1, H-H in [H][H] 435.4